## Bond lengths and angles (computed, gas phase, atoms numbered as in the SMILES, hydrogens last)

### CP(C)[C@H]1C[C@H](CC(=O)OCCOc2cnccn2)C[C@H]1F

bond	length (Å)
C1-P2	1.837
P2-C3	1.840
P2-C4	1.851
C4-C5	1.550
C5-C6	1.537
C6-C7	1.526
C7-C8	1.504
C8=O9	1.204
C8-O10	1.350
O10-C11	1.433
C11-C12	1.510
C12-O13	1.428
O13-C14	1.347
C14:C15	1.407
C15:N16	1.318
N16:C17	1.346
C17:C18	1.378
C18:N19	1.345
C6-C20	1.529
C20-C21	1.514
C21-F22	1.401
C21-C4	1.532
N19:C14	1.314

angle	value (degrees)
C1-P2-C3	98.9
C1-P2-C4	99.3
C3-P2-C4	97.4
P2-C4-C5	112.5
P2-C4-C21	113.9
C5-C4-C21	105.5
C4-C5-C6	105.7
C5-C6-C7	113.1
C5-C6-C20	103.3
C7-C6-C20	114.2
C6-C7-C8	111.3
C7-C8-O9	125.2
C7-C8-O10	110.8
O9-C8-O10	124.1

### CP(C)[C@H]1C[C@H](CC(=O)OCCOc2cnccn2)C[C@@H]1F

bond	length (Å)
C1-P2	1.836
P2-C3	1.836
P2-C4	1.846
C4-C5	1.546
C5-C6	1.534
C6-C7	1.523
C7-C8	1.504
C8=O9	1.204
C8-O10	1.350
O10-C11	1.432
C11-C12	1.511
C12-O13	1.428
O13-C14	1.343
C14:C15	1.408
C15:N16	1.318
N16:C17	1.346
C17:C18	1.378
C18:N19	1.345
C6-C20	1.531
C20-C21	1.519
C21-F22	1.403
C21-C4	1.537
N19:C14	1.315

angle	value (degrees)
C1-P2-C3	99.2
C1-P2-C4	99.6
C3-P2-C4	99.0
P2-C4-C5	111.6
P2-C4-C21	111.5
C5-C4-C21	105.8
C4-C5-C6	105.6
C5-C6-C7	112.4
C5-C6-C20	101.8
C7-C6-C20	112.0
C6-C7-C8	112.6
C7-C8-O9	125.9
C7-C8-O10	110.7
O9-C8-O10	123.4

### CP(C)[C@H]1C[C@@H](CC(=O)OCCOc2cnccn2)C[C@H]1F

bond	length (Å)
C1-P2	1.839
P2-C3	1.838
P2-C4	1.850
C4-C5	1.529
C5-C6	1.530
C6-C7	1.529
C7-C8	1.503
C8=O9	1.202
C8-O10	1.353
O10-C11	1.431
C11-C12	1.504
C12-O13	1.428
O13-C14	1.342
C14:C15	1.408
C15:N16	1.318
N16:C17	1.346
C17:C18	1.378
C18:N19	1.345
C6-C20	1.538
C20-C21	1.534
C21-F22	1.400
C21-C4	1.529
N19:C14	1.316

angle	value (degrees)
C1-P2-C3	98.9
C1-P2-C4	97.7
C3-P2-C4	98.8
P2-C4-C5	114.6
P2-C4-C21	114.8
C5-C4-C21	103.4
C4-C5-C6	102.6
C5-C6-C7	115.1
C5-C6-C20	103.4
C7-C6-C20	112.7
C6-C7-C8	110.3
C7-C8-O9	124.8
C7-C8-O10	111.0
O9-C8-O10	124.2

### CP(C)[C@H]1C[C@@H](CC2CCCCC2)[C@H]2CN[C@H](C#N)C[C@@H]2[C@H]1F

bond	length (Å)
C1-P2	1.836
P2-C3	1.839
P2-C4	1.861
C4-C5	1.521
C5-C6	1.540
C6-C7	1.532
C7-C8	1.529
C8-C9	1.528
C9-C10	1.526
C10-C11	1.524
C11-C12	1.524
C12-C13	1.525
C6-C14	1.552
C14-C15	1.524
C15-N16	1.460
N16-C17	1.458
C17-C18	1.468
C18#N19	1.156
C17-C20	1.526
C20-C21	1.528
C21-C22	1.531
C22-F23	1.404
C22-C4	1.520
C13-C8	1.529
C21-C14	1.531

angle	value (degrees)
C1-P2-C3	99.0
C1-P2-C4	102.5
C3-P2-C4	98.8
P2-C4-C5	118.1
P2-C4-C22	110.6
C5-C4-C22	109.2
C4-C5-C6	111.6
C5-C6-C7	109.8
C5-C6-C14	110.7
C7-C6-C14	114.0
C6-C7-C8	115.1
C7-C8-C9	112.3
C7-C8-C13	109.9
C9-C8-C13	110.0

### CP(C)[C@@H]1C[C@](CCO)(C(=O)Nc2cn[nH]n2)C1

bond	length (Å)
C1-P2	1.837
P2-C3	1.838
P2-C4	1.839
C4-C5	1.549
C5-C6	1.551
C6-C7	1.536
C7-C8	1.526
C8-O9	1.413
C6-C10	1.508
C10=O11	1.223
C10-N12	1.361
N12-C13	1.389
C13:C14	1.404
C14:N15	1.334
N15:N16	1.316
N16:N17	1.327
C6-C18	1.552
C18-C4	1.548
N17:C13	1.330

angle	value (degrees)
C1-P2-C3	99.1
C1-P2-C4	98.5
C3-P2-C4	101.9
P2-C4-C5	123.1
P2-C4-C18	117.9
C5-C4-C18	89.1
C4-C5-C6	88.5
C5-C6-C7	112.9
C5-C6-C10	114.3
C5-C6-C18	88.8
C7-C6-C10	109.7
C7-C6-C18	111.8
C10-C6-C18	118.1
C6-C7-C8	114.7

### CP(C)[C@@H]1C[C@@](CCO)(C(=O)Nc2cn[nH]n2)C1

bond	length (Å)
C1-P2	1.838
P2-C3	1.837
P2-C4	1.832
C4-C5	1.549
C5-C6	1.544
C6-C7	1.529
C7-C8	1.520
C8-O9	1.427
C6-C10	1.525
C10=O11	1.218
C10-N12	1.365
N12-C13	1.386
C13:C14	1.405
C14:N15	1.334
N15:N16	1.317
N16:N17	1.327
C6-C18	1.556
C18-C4	1.547
N17:C13	1.331

angle	value (degrees)
C1-P2-C3	99.4
C1-P2-C4	99.0
C3-P2-C4	99.0
P2-C4-C5	117.7
P2-C4-C18	117.4
C5-C4-C18	88.1
C4-C5-C6	89.1
C5-C6-C7	115.3
C5-C6-C10	110.0
C5-C6-C18	87.9
C7-C6-C10	111.0
C7-C6-C18	118.0
C10-C6-C18	112.7
C6-C7-C8	115.8